Bond dissociation enthalpies (calculated, isolated molecules, 298.15 K, ±0.02 eV):

CSCOC(=S)Cc1cccs1:

bond: radicals formed | bond dissociation enthalpy (eV)
C-H: CSCOC(=S)Cc1cc[c]s1 + hydrogen atom, [H] | 5.105
C-H: CSCOC(=S)Cc1[c]ccs1 + hydrogen atom, [H] | 5.035
C-H: CSCOC(=S)Cc1c[c]cs1 + hydrogen atom, [H] | 5.006
C-C: [CH2]C(=S)OCSC + [c]1cccs1 | 4.207
C-H: [CH2]SCOC(=S)Cc1cccs1 + hydrogen atom, [H] | 4.140
C-O: CSC[O] + S=[C]Cc1cccs1 | 4.108
C-H: CS[CH]OC(=S)Cc1cccs1 + hydrogen atom, [H] | 4.103
C-H: CSCOC(=S)[CH]c1cccs1 + hydrogen atom, [H] | 3.318
C-C: CSCO[C]=S + [CH2]c1cccs1 | 3.240
C-S: C[S] + [CH2]OC(=S)Cc1cccs1 | 3.176
C-S: methyl radical, [CH3] + [S]COC(=S)Cc1cccs1 | 3.098
C-O: [CH2]SC + [O]C(=S)Cc1cccs1 | 2.402

NCCCc1cccc(C(N)=O)c1:

C-H: NCCCc1[c]ccc(C(N)=O)c1 + hydrogen atom, [H] | 4.886
C-H: NCCCc1c[c]cc(C(N)=O)c1 + hydrogen atom, [H] | 4.881
C-H: NCCCc1cc[c]c(C(N)=O)c1 + hydrogen atom, [H] | 4.812
C-H: NCCCc1[c]c(C(N)=O)ccc1 + hydrogen atom, [H] | 4.799
N-H: [NH]C(=O)c1cccc(CCCN)c1 + hydrogen atom, [H] | 4.784
C-C: [CH2]CCN + NC(=O)c1c[c]ccc1 | 4.511
C-C: NCCCc1c[c]ccc1 + N[C]=O | 4.364
C-H: NC[CH]Cc1cccc(C(N)=O)c1 + hydrogen atom, [H] | 4.317
N-H: [NH]CCCc1cccc(C(N)=O)c1 + hydrogen atom, [H] | 4.312
C-N: NCCCc1cccc([C]=O)c1 + amino radical, [NH2] | 4.241
C-H: N[CH]CCc1cccc(C(N)=O)c1 + hydrogen atom, [H] | 3.996
C-H: NCC[CH]c1cccc(C(N)=O)c1 + hydrogen atom, [H] | 3.841
C-N: amino radical, [NH2] + [CH2]CCc1cccc(C(N)=O)c1 | 3.747
C-C: [CH2]N + [CH2]Cc1cccc(C(N)=O)c1 | 3.618
C-C: [CH2]CN + [CH2]c1cccc(C(N)=O)c1 | 3.411

FC(F)(F)NC(=S)NC1CC1:

C-F: fluorine atom, [F] + F[C](F)NC(=S)NC1CC1 | 5.373
C-H: FC(F)(F)NC(=S)NC1[CH]C1 + hydrogen atom, [H] | 4.797
C-H: FC(F)(F)NC(=S)N[C]1CC1 + hydrogen atom, [H] | 4.425
N-H: FC(F)(F)[N]C(=S)NC1CC1 + hydrogen atom, [H] | 4.094
N-H: FC(F)(F)NC(=S)[N]C1CC1 + hydrogen atom, [H] | 4.067
C-N: [NH]C(F)(F)F + S=[C]NC1CC1 | 3.960
C-N: [NH]C(=S)NC(F)(F)F + [CH]1CC1 | 3.945
C-N: F[C](F)F + [NH]C(=S)NC1CC1 | 3.886
C-N: FC(F)(F)N[C]=S + [NH]C1CC1 | 3.834

CC(N)C(=O)NCS:

N-H: CC(N)C(=O)[N]CS + hydrogen atom, [H] | 4.753
C-H: [CH2]C(N)C(=O)NCS + hydrogen atom, [H] | 4.444
N-H: CC([NH])C(=O)NCS + hydrogen atom, [H] | 4.369
C-N: CC(N)[C]=O + [NH]CS | 4.258
C-N: CC(N)C([NH])=O + [CH2]S | 4.021
C-H: CC(N)C(=O)N[CH]S + hydrogen atom, [H] | 3.982
S-H: CC(N)C(=O)NC[S] + hydrogen atom, [H] | 3.835
C-H: C[C](N)C(=O)NCS + hydrogen atom, [H] | 3.675
C-C: C[CH]N + O=[C]NCS | 3.650
C-N: C[CH]C(=O)NCS + amino radical, [NH2] | 3.564
C-C: methyl radical, [CH3] + N[CH]C(=O)NCS | 3.366
C-S: [CH2]NC(=O)C(C)N + sulfanyl radical, [SH] | 2.981

COCC(=N)N(C)C:

C-H: [CH2]OCC(=N)N(C)C + hydrogen atom, [H] | 4.197
N-H: COCC(=[N])N(C)C + hydrogen atom, [H] | 4.128
C-H: [CH2]N(C)C(=N)COC + hydrogen atom, [H] | 3.928
C-N: COC[C]=N + C[N]C | 3.862
C-H: CO[CH]C(=N)N(C)C + hydrogen atom, [H] | 3.840
C-C: [CH2]OC + CN(C)[C]=N | 3.643
C-O: methyl radical, [CH3] + CN(C)C(=N)C[O] | 3.635
C-O: methoxy radical, C[O] + [CH2]C(=N)N(C)C | 3.426
C-N: C[N]C(=N)COC + methyl radical, [CH3] | 3.377

O=P(O)(O)CF:

O-P: O=[P](O)CF + hydroxyl radical, [OH] | 5.256
O-H: [O]P(=O)(O)CF + hydrogen atom, [H] | 5.038
C-F: [CH2]P(=O)(O)O + fluorine atom, [F] | 4.555
C-H: O=P(O)(O)[CH]F + hydrogen atom, [H] | 4.246
C-P: O=[P](O)O + [CH2]F | 3.740